**Computed geometry and vibrations (isolated molecules, Å, at the energy minimum)**

**C#C[C@H]1CCS[C@@H](C(=O)O)SC1, C8H10O2S2**

Vibrational wavenumbers, cm⁻¹: 38, 49, 79, 130, 148, 198, 200, 237, 254, 274, 306, 367, 423, 439, 479, 517, 569, 613, 651, 656, 680, 708, 744, 762, 783, 839, 868, 892, 913, 978, 1035, 1054, 1117, 1146, 1180, 1207, 1223, 1260, 1270, 1287, 1321, 1326, 1361, 1382, 1401, 1455, 1458, 1486, 1812, 2169, 3034, 3040, 3064, 3076, 3090, 3102, 3120, 3136, 3461, 3771
Zero-point energy: 440 kJ/mol
Entropy at 298.15 K (vibrations below 60 cm^-1 counted as 60): 464.8 J/(mol K)
Rotational constants (GHz): 1.280, 0.474, 0.420

22
C8H10O2S2
C 0.4082 3.9376 0.3699
C 0.5044 2.8065 -0.0364
C 0.5980 1.4188 -0.4987
C 1.6721 0.6924 0.3208
C 1.8329 -0.7993 0.0454
S 0.5844 -1.8194 0.8719
C -0.6517 -2.0626 -0.4315
C -1.9567 -2.5061 0.1975
O -2.5272 -3.5218 -0.0956
O -2.4259 -1.6271 1.1002
S -0.9397 -0.6596 -1.5420
C -0.8006 0.7791 -0.4560
H 0.3280 4.9369 0.7194
H 0.9130 1.4332 -1.5456
H 2.6243 1.1881 0.1203
H 1.4608 0.8315 1.3822
H 1.8419 -1.0301 -1.0188
H 2.7778 -1.1421 0.4649
H -0.3487 -2.8711 -1.0934
H -3.2700 -1.9814 1.4075
H -1.0953 0.5052 0.5552
H -1.5300 1.4916 -0.8370

**C#Cc1cccnc1CCO, C9H9NO**

Vibrational wavenumbers, cm⁻¹: 39, 111, 123, 162, 190, 244, 312, 367, 440, 460, 486, 560, 570, 600, 612, 633, 666, 718, 754, 818, 843, 886, 957, 969, 998, 1074, 1084, 1098, 1119, 1186, 1215, 1234, 1256, 1260, 1315, 1380, 1402, 1447, 1461, 1473, 1488, 1511, 1612, 1630, 2166, 3016, 3035, 3078, 3102, 3181, 3200, 3218, 3460, 3752
Zero-point energy: 419 kJ/mol
Entropy at 298.15 K (vibrations below 60 cm^-1 counted as 60): 409.2 J/(mol K)
Rotational constants (GHz): 1.482, 0.987, 0.608

20
C9H9NO
C 2.9487 1.7398 0.5270
C 1.7729 1.4678 0.5067
C 0.3811 1.1465 0.4910
C -0.5594 2.0545 0.9726
C -1.9019 1.7109 0.9503
C -2.2513 0.4663 0.4508
N -1.3617 -0.4152 -0.0168
C -0.0657 -0.0921 -0.0093
C 0.9130 -1.0991 -0.5498
C 0.2635 -2.2163 -1.3493
O -0.5365 -3.0628 -0.5504
H 3.9824 1.9814 0.5458
H -0.2307 3.0104 1.3544
H -2.6601 2.3881 1.3135
H -3.2866 0.1538 0.4214
H 1.6460 -0.5773 -1.1692
H 1.4688 -1.5332 0.2857
H 1.0405 -2.8421 -1.7843
H -0.3219 -1.7886 -2.1691
H -1.2412 -2.4928 -0.2209

**Cc1nc(S(C)(=O)=O)cs1, C5H7NO2S2**

Vibrational wavenumbers, cm⁻¹: 35, 48, 102, 137, 206, 235, 276, 281, 313, 345, 413, 492, 537, 549, 584, 666, 673, 774, 799, 867, 926, 977, 983, 1013, 1052, 1110, 1186, 1213, 1319, 1350, 1383, 1416, 1457, 1465, 1484, 1493, 1509, 1545, 3055, 3062, 3129, 3157, 3169, 3180, 3270
Zero-point energy: 318 kJ/mol
Entropy at 298.15 K (vibrations below 60 cm^-1 counted as 60): 426.0 J/(mol K)
Rotational constants (GHz): 2.146, 0.656, 0.565

17
C5H7NO2S2
C 1.4901 2.7085 -0.4612
C 0.4377 1.6563 -0.5561
N 0.3315 0.6516 0.2644
C -0.7133 -0.1515 -0.1092
S -1.1402 -1.5514 0.8697
C 0.3624 -2.4707 0.9016
O -2.1229 -2.2821 0.1254
O -1.4200 -1.1118 2.2008
C -1.4142 0.2177 -1.2145
S -0.7484 1.6677 -1.8223
H 1.1208 3.6673 -0.8177
H 2.3579 2.4327 -1.0588
H 1.7997 2.8053 0.5755
H 1.1426 -1.8349 1.3101
H 0.1773 -3.3220 1.5529
H 0.5978 -2.7992 -0.1064
H -2.2586 -0.2835 -1.6542

**Cn1nncc1NC(=O)N[C@]1(C#N)COc2ccccc21, C13H12N6O2**

Vibrational wavenumbers, cm⁻¹: 22, 38, 40, 55, 76, 83, 94, 104, 125, 174, 204, 218, 228, 278, 283, 298, 372, 400, 410, 426, 465, 468, 477, 504, 521, 554, 574, 594, 646, 670, 704, 714, 727, 750, 765, 773, 805, 844, 859, 872, 877, 934, 958, 977, 998, 1012, 1029, 1038, 1053, 1065, 1111, 1132, 1141, 1154, 1170, 1181, 1200, 1217, 1271, 1276, 1284, 1308, 1315, 1320, 1344, 1347, 1391, 1431, 1448, 1487, 1498, 1502, 1507, 1515, 1521, 1532, 1625, 1649, 1659, 1776, 2287, 3062, 3069, 3141, 3181, 3184, 3191, 3194, 3213, 3220, 3278, 3607, 3614
Zero-point energy: 656 kJ/mol
Entropy at 298.15 K (vibrations below 60 cm^-1 counted as 60): 580.4 J/(mol K)
Rotational constants (GHz): 0.485, 0.237, 0.203

33
C13H12N6O2
C 1.9171 2.9800 -0.3318
N 0.5324 3.0844 -0.7452
N -0.3060 3.9252 -0.1333
N -1.4807 3.8062 -0.6981
C -1.3999 2.8763 -1.6808
C -0.1122 2.4026 -1.7287
N 0.5117 1.4262 -2.5066
C 0.8869 0.1929 -1.9998
O 1.7455 -0.4881 -2.5212
N 0.1926 -0.2028 -0.8871
C 0.6860 -1.3002 -0.0717
C 2.0444 -0.9903 0.4118
N 3.0791 -0.6796 0.8244
C 0.6086 -2.6697 -0.7873
O -0.6613 -3.2384 -0.4286
C -1.0408 -2.6514 0.7350
C -2.0878 -3.0767 1.5364
C -2.3425 -2.3390 2.6899
C -1.5800 -1.2216 3.0321
C -0.5344 -0.8069 2.2110
C -0.2831 -1.5373 1.0618
H 2.1371 1.9753 0.0241
H 2.5746 3.2193 -1.1635
H 2.0591 3.6954 0.4705
H -2.2446 2.6039 -2.2869
H 1.0553 1.7053 -3.3067
H -0.4719 0.4221 -0.4607
H 0.6642 -2.5729 -1.8639
H 1.4011 -3.3212 -0.4184
H -2.6714 -3.9460 1.2742
H -3.1481 -2.6473 3.3409
H -1.7999 -0.6791 3.9393
H 0.0690 0.0535 2.4690

**C=CCO/C=C/c1cccs1, C9H10OS**

Vibrational wavenumbers, cm⁻¹: 29, 43, 82, 101, 181, 185, 215, 273, 327, 393, 482, 510, 573, 585, 593, 664, 697, 737, 786, 804, 843, 873, 909, 941, 945, 950, 987, 1014, 1053, 1062, 1098, 1123, 1205, 1248, 1266, 1272, 1313, 1322, 1364, 1397, 1422, 1456, 1483, 1508, 1566, 1691, 1706, 2996, 3030, 3159, 3171, 3191, 3198, 3207, 3225, 3256, 3259
Zero-point energy: 436 kJ/mol
Entropy at 298.15 K (vibrations below 60 cm^-1 counted as 60): 437.3 J/(mol K)
Rotational constants (GHz): 3.867, 0.355, 0.325

21
C9H10OS
C 3.6554 2.5955 0.0634
C 3.0475 1.9343 1.0444
C 1.8197 1.1016 0.8840
O 1.3990 1.1271 -0.4650
C 0.2969 0.4063 -0.7630
C -0.4478 -0.3326 0.0723
C -1.6223 -1.0806 -0.3447
C -2.4283 -1.8420 0.4632
C -3.5038 -2.4577 -0.2337
C -3.5014 -2.1562 -1.5630
S -2.1931 -1.1241 -1.9741
H 3.2786 2.5657 -0.9476
H 4.5425 3.1783 0.2606
H 3.4385 1.9739 2.0540
H 1.0179 1.4815 1.5269
H 2.0216 0.0684 1.1871
H 0.0622 0.4926 -1.8156
H -0.2011 -0.4075 1.1219
H -2.2496 -1.9523 1.5224
H -4.2419 -3.0926 0.2306
H -4.1905 -2.4794 -2.3240

**C=CCO/C=C\c1cccs1, C9H10OS**

Vibrational wavenumbers, cm⁻¹: 18, 45, 73, 114, 117, 198, 243, 289, 370, 428, 444, 542, 548, 605, 623, 687, 700, 740, 760, 820, 847, 870, 916, 918, 933, 956, 973, 1018, 1044, 1061, 1093, 1123, 1154, 1187, 1257, 1285, 1312, 1320, 1387, 1394, 1438, 1464, 1480, 1507, 1562, 1694, 1697, 3034, 3110, 3142, 3170, 3174, 3199, 3216, 3238, 3252, 3257
Zero-point energy: 437 kJ/mol
Entropy at 298.15 K (vibrations below 60 cm^-1 counted as 60): 437.7 J/(mol K)
Rotational constants (GHz): 3.051, 0.395, 0.362

21
C9H10OS
C 0.6585 3.9142 0.9384
C 0.3631 3.0244 -0.0069
C 1.2738 1.9044 -0.3914
O 0.6292 0.6326 -0.2935
C 0.3768 0.2294 0.9767
C -0.1819 -0.9558 1.2580
C -0.5961 -1.9598 0.2980
C -0.5674 -1.9534 -1.0782
C -1.0711 -3.1518 -1.6460
C -1.4759 -4.0557 -0.7044
S -1.2484 -3.4502 0.8779
H -0.0134 4.7242 1.1821
H 1.5891 3.8563 1.4884
H -0.5749 3.0841 -0.5457
H 2.1766 1.9132 0.2248
H 1.5667 1.9815 -1.4366
H 0.6476 0.9229 1.7627
H -0.3296 -1.1721 2.3066
H -0.1986 -1.1160 -1.6459
H -1.1314 -3.3362 -2.7075
H -1.8926 -5.0362 -0.8576